A relaxed molecule, computed positions (Å). Atoms in the order of the SMILES, hydrogens last

C=C[C@H](OC#N)[C@H]1CO1:

Positions:
C1 0.466 -1.162 -1.754
C2 -0.293 -0.670 -0.777
C3 0.296 -0.090 0.460
O4 0.050 -0.999 1.601
C5 0.679 -2.121 1.501
N6 1.250 -3.130 1.427
C7 -0.300 1.215 0.894
C8 -0.722 2.205 -0.093
O9 -1.680 1.413 0.613
H10 0.026 -1.606 -2.635
H11 1.546 -1.140 -1.694
H12 -1.372 -0.701 -0.822
H13 1.380 0.010 0.370
H14 0.011 1.549 1.877
H15 -0.707 3.253 0.176
H16 -0.629 1.973 -1.146